**Bond dissociation enthalpies (calculated, gas phase, 298.15 K, from a machine-learned potential, ±0.02 eV)**

CC(C)CCN=[N+]=[N-]:

bond  radicals formed                                 bond dissociation enthalpy (eV)
C-H   [CH2]C(C)CCN=[N+]=[N-] + [H] (hydrogen atom)    4.416
C-H   CC(C)[CH]CN=[N+]=[N-] + [H] (hydrogen atom)     4.319
C-H   C[C](C)CCN=[N+]=[N-] + [H] (hydrogen atom)      4.187
C-H   CC(C)C[CH]N=[N+]=[N-] + [H] (hydrogen atom)     3.899
C-C   C[CH]C (isopropyl radical) + [CH2]CN=[N+]=[N-]  3.847
C-C   [CH3] (methyl radical) + C[CH]CCN=[N+]=[N-]     3.829
C-C   [CH2]C(C)C + [CH2]N=[N+]=[N-]                   3.536
C-N   [CH2]CC(C)C + [N]=[N+]=[N-]                     3.151

CC(C)N=[N+]=[N-]:

bond  radicals formed                             bond dissociation enthalpy (eV)
C-H   [CH2]C(C)N=[N+]=[N-] + [H] (hydrogen atom)  4.462
C-H   C[C](C)N=[N+]=[N-] + [H] (hydrogen atom)    3.904
C-C   [CH3] (methyl radical) + C[CH]N=[N+]=[N-]   3.536
C-N   C[CH]C (isopropyl radical) + [N]=[N+]=[N-]  3.167

CC(CCO)N=[N+]=[N-]:

bond  radicals formed                                  bond dissociation enthalpy (eV)
O-H   CC(CC[O])N=[N+]=[N-] + [H] (hydrogen atom)       4.562
C-H   [CH2]C(CCO)N=[N+]=[N-] + [H] (hydrogen atom)     4.476
C-H   CC([CH]CO)N=[N+]=[N-] + [H] (hydrogen atom)      4.361
C-O   [CH2]CC(C)N=[N+]=[N-] + [OH] (hydroxyl radical)  4.122
C-H   CC(C[CH]O)N=[N+]=[N-] + [H] (hydrogen atom)      4.063
C-H   C[C](CCO)N=[N+]=[N-] + [H] (hydrogen atom)       3.918
C-C   [CH2]C(C)N=[N+]=[N-] + [CH2]O                    3.841
C-C   [CH3] (methyl radical) + [N-]=[N+]=N[CH]CCO      3.596
C-C   C[CH]N=[N+]=[N-] + [CH2]CO                       3.562
C-N   C[CH]CCO + [N]=[N+]=[N-]                         3.208

CC(F)N=[N+]=[N-]:

bond  radicals formed                             bond dissociation enthalpy (eV)
C-F   C[CH]N=[N+]=[N-] + [F] (fluorine atom)      4.702
C-H   [CH2]C(F)N=[N+]=[N-] + [H] (hydrogen atom)  4.523
C-H   C[C](F)N=[N+]=[N-] + [H] (hydrogen atom)    4.104
C-C   [CH3] (methyl radical) + [N-]=[N+]=N[CH]F   3.872
C-N   C[CH]F + [N]=[N+]=[N-]                      3.320

CC(N=[N+]=[N-])B(O)O:

bond  radicals formed                                 bond dissociation enthalpy (eV)
B-O   CC([B]O)N=[N+]=[N-] + [OH] (hydroxyl radical)   6.550
O-H   CC(N=[N+]=[N-])B([O])O + [H] (hydrogen atom)    5.030
C-H   [CH2]C(N=[N+]=[N-])B(O)O + [H] (hydrogen atom)  4.390
C-B   C[CH]N=[N+]=[N-] + O[B]O                        4.061
C-H   C[C](N=[N+]=[N-])B(O)O + [H] (hydrogen atom)    3.545
C-C   [CH3] (methyl radical) + [N-]=[N+]=N[CH]B(O)O   3.249
C-N   C[CH]B(O)O + [N]=[N+]=[N-]                      2.923

CC(N=[N+]=[N-])C(F)(F)F:

bond  radicals formed                                    bond dissociation enthalpy (eV)
C-F   CC(N=[N+]=[N-])[C](F)F + [F] (fluorine atom)       5.497
C-H   [CH2]C(N=[N+]=[N-])C(F)(F)F + [H] (hydrogen atom)  4.503
C-H   C[C](N=[N+]=[N-])C(F)(F)F + [H] (hydrogen atom)    4.005
C-C   C[CH]N=[N+]=[N-] + F[C](F)F                        3.843
C-C   [CH3] (methyl radical) + [N-]=[N+]=N[CH]C(F)(F)F   3.683
C-N   C[CH]C(F)(F)F + [N]=[N+]=[N-]                      3.071

CC(N=[N+]=[N-])C1CC1:

bond  radicals formed                                 bond dissociation enthalpy (eV)
C-H   CC(N=[N+]=[N-])C1[CH]C1 + [H] (hydrogen atom)   4.738
C-H   CC(N=[N+]=[N-])[C]1CC1 + [H] (hydrogen atom)    4.660
C-H   [CH2]C(N=[N+]=[N-])C1CC1 + [H] (hydrogen atom)  4.466
C-C   C[CH]N=[N+]=[N-] + [CH]1CC1                     3.932
C-H   C[C](N=[N+]=[N-])C1CC1 + [H] (hydrogen atom)    3.901
C-C   [CH3] (methyl radical) + [N-]=[N+]=N[CH]C1CC1   3.515
C-N   C[CH]C1CC1 + [N]=[N+]=[N-]                      3.116

CC(S)N=[N+]=[N-]:

bond  radicals formed                             bond dissociation enthalpy (eV)
C-H   [CH2]C(S)N=[N+]=[N-] + [H] (hydrogen atom)  4.448
C-H   C[C](S)N=[N+]=[N-] + [H] (hydrogen atom)    3.835
S-H   CC([S])N=[N+]=[N-] + [H] (hydrogen atom)    3.828
C-C   [CH3] (methyl radical) + [N-]=[N+]=N[CH]S   3.472
C-N   C[CH]S + [N]=[N+]=[N-]                      2.914
C-S   C[CH]N=[N+]=[N-] + [SH] (sulfanyl radical)  2.847